## Conformers (calculated, gas phase, atoms numbered as in the SMILES, hydrogens last, machine-learned potential, ±0.004 eV)

### C=C[C@@H](N/C=C/CC#N)C(=O)O

conformer: shape | relative energy (eV)
1: C1-C2-C3-N4 -9°; C2-C3-N4-C5 -64°; C3-N4-C5-C6 157°; C5-C6-C7-C8 119°; C2-C3-C10-O11 -106° | 0.000
2: C1-C2-C3-N4 -1°; C2-C3-N4-C5 -85°; C3-N4-C5-C6 16°; C5-C6-C7-C8 -116°; C2-C3-C10-O11 57° | 0.014
3: C1-C2-C3-N4 -1°; C2-C3-N4-C5 -86°; C3-N4-C5-C6 17°; C5-C6-C7-C8 118°; C2-C3-C10-O11 54° | 0.014
4: C1-C2-C3-N4 124°; C2-C3-N4-C5 -54°; C3-N4-C5-C6 152°; C5-C6-C7-C8 120°; C2-C3-C10-O11 -95° | 0.019
5: C1-C2-C3-N4 131°; C2-C3-N4-C5 -82°; C3-N4-C5-C6 14°; C5-C6-C7-C8 4°; C2-C3-C10-O11 47° | 0.051

### C=C[C@@H](N/C=C\CC#N)C(=O)O

1: C1-C2-C3-N4 -8°; C2-C3-N4-C5 -78°; C3-N4-C5-C6 -163°; C5-C6-C7-C8 65°; C2-C3-C10-O11 -123° | 0.000
2: C1-C2-C3-N4 123°; C2-C3-N4-C5 -69°; C3-N4-C5-C6 -159°; C5-C6-C7-C8 61°; C2-C3-C10-O11 -124° | 0.020
3: C1-C2-C3-N4 120°; C2-C3-N4-C5 -74°; C3-N4-C5-C6 -153°; C5-C6-C7-C8 143°; C2-C3-C10-O11 -131° | 0.043
4: C1-C2-C3-N4 15°; C2-C3-N4-C5 -123°; C3-N4-C5-C6 169°; C5-C6-C7-C8 -53°; C2-C3-C10-O11 53° | 0.049
5: C1-C2-C3-N4 15°; C2-C3-N4-C5 71°; C3-N4-C5-C6 164°; C5-C6-C7-C8 -51°; C2-C3-C10-O11 8° | 0.072

### C=C[C@@H](N/C=C/CC#N)C(F)F

1: C1-C2-C3-N4 15°; C2-C3-N4-C5 -164°; C3-N4-C5-C6 15°; C5-C6-C7-C8 120°; C2-C3-C10-F11 -57° | 0.000
2: C1-C2-C3-N4 145°; C2-C3-N4-C5 -74°; C3-N4-C5-C6 13°; C5-C6-C7-C8 121°; C2-C3-C10-F11 68° | 0.018
3: C1-C2-C3-N4 19°; C2-C3-N4-C5 -136°; C3-N4-C5-C6 -18°; C5-C6-C7-C8 -2°; C2-C3-C10-F11 175° | 0.024
4: C1-C2-C3-N4 129°; C2-C3-N4-C5 -58°; C3-N4-C5-C6 -147°; C5-C6-C7-C8 114°; C2-C3-C10-F11 -177° | 0.026
5: C1-C2-C3-N4 -125°; C2-C3-N4-C5 -160°; C3-N4-C5-C6 14°; C5-C6-C7-C8 4°; C2-C3-C10-F11 62° | 0.053

### C=C[C@@H](N/C=C\CC#N)C(F)F

1: C1-C2-C3-N4 13°; C2-C3-N4-C5 -138°; C3-N4-C5-C6 176°; C5-C6-C7-C8 -51°; C2-C3-C10-F11 57° | 0.000
2: C1-C2-C3-N4 130°; C2-C3-N4-C5 -54°; C3-N4-C5-C6 -160°; C5-C6-C7-C8 56°; C2-C3-C10-F11 -176° | 0.031
3: C1-C2-C3-N4 14°; C2-C3-N4-C5 -162°; C3-N4-C5-C6 -145°; C5-C6-C7-C8 153°; C2-C3-C10-F11 58° | 0.070
4: C1-C2-C3-N4 116°; C2-C3-N4-C5 -70°; C3-N4-C5-C6 153°; C5-C6-C7-C8 -122°; C2-C3-C10-F11 56° | 0.081
5: C1-C2-C3-N4 130°; C2-C3-N4-C5 -58°; C3-N4-C5-C6 -155°; C5-C6-C7-C8 -125°; C2-C3-C10-F11 67° | 0.083

### C=C[C@@H](N/C=C/CC#N)C1CCC1

1: C1-C2-C3-N4 -1°; C2-C3-N4-C5 -74°; C3-N4-C5-C6 155°; C5-C6-C7-C8 -116°; C2-C3-C10-C11 63° | 0.000
2: C1-C2-C3-N4 0°; C2-C3-N4-C5 -78°; C3-N4-C5-C6 153°; C5-C6-C7-C8 3°; C2-C3-C10-C11 -180° | 0.000
3: C1-C2-C3-N4 -6°; C2-C3-N4-C5 -72°; C3-N4-C5-C6 -8°; C5-C6-C7-C8 -119°; C2-C3-C10-C11 178° | 0.002
4: C1-C2-C3-N4 9°; C2-C3-N4-C5 -148°; C3-N4-C5-C6 5°; C5-C6-C7-C8 4°; C2-C3-C10-C11 -63° | 0.009
5: C1-C2-C3-N4 -11°; C2-C3-N4-C5 -68°; C3-N4-C5-C6 -8°; C5-C6-C7-C8 -120°; C2-C3-C10-C11 45° | 0.011

### C=C[C@@H](N/C=C\CC#N)OC

1: C1-C2-C3-N4 17°; C2-C3-N4-C5 -127°; C3-N4-C5-C6 177°; C5-C6-C7-C8 -56°; C2-C3-O10-C11 172° | 0.000
2: C1-C2-C3-N4 18°; C2-C3-N4-C5 61°; C3-N4-C5-C6 -166°; C5-C6-C7-C8 52°; C2-C3-O10-C11 168° | 0.023
3: C1-C2-C3-N4 132°; C2-C3-N4-C5 -168°; C3-N4-C5-C6 167°; C5-C6-C7-C8 -50°; C2-C3-O10-C11 -56° | 0.095